## Proton affinities, calculated (isolated molecules, 298.15 K, machine-learned potential, ±0.5 kcal/mol)

### CN(C)C1COC(C#N)C1

ion formed             atom  proton affinity (kcal/mol)
C[NH+](C)C1COC(C#N)C1  N     220.6
CN(C)C1COC(C#[NH+])C1  N     190.6

### CN(C)CC#CCCc1ccccc1

ion formed               atom  proton affinity (kcal/mol)
C[NH+](C)CC#CCCc1ccccc1  N     236.8

### CC=CC=CC=CCOC

ion formed         atom  proton affinity (kcal/mol)
CC=CC=CC=CC[OH+]C  O     201.9

### CCNC(=O)C(N)F

ion formed          atom  proton affinity (kcal/mol)
CCNC(=[OH+])C(N)F   O     215.1
CCNC(=O)C([NH3+])F  N     210.1

### CSCC(N)(C#N)N(C)C

ion formed              atom  proton affinity (kcal/mol)
CSCC(N)(C#N)[NH+](C)C   N     223.8
CSCC([NH3+])(C#N)N(C)C  N     212.6
CSCC(N)(C#[NH+])N(C)C   N     195.7

### C=CCCOCCCl

ion formed      atom  proton affinity (kcal/mol)
C=CCC[OH+]CCCl  O     201.2

### O=C(CC1CO1)OO[N+](=O)[O-]

ion formed                     atom  proton affinity (kcal/mol)
O=C(CC1C[OH+]1)OO[N+](=O)[O-]  O     193.9

### CSC(CN)CC(=O)O

ion formed           atom  proton affinity (kcal/mol)
CSC(C[NH3+])CC(=O)O  N     231.0
C[SH+]C(CN)CC(=O)O   S     210.5

### SCC=NCS

ion formed    atom  proton affinity (kcal/mol)
SCC=[NH+]CS   N     217.3
SCC=NC[SH2+]  S     189.4

### N#Cc1cccc(CCC2CC2)c1

ion formed                atom  proton affinity (kcal/mol)
[NH+]#Cc1cccc(CCC2CC2)c1  N     197.4

### O=C(OCCO)C(O)C(F)(F)F

ion formed                 atom  proton affinity (kcal/mol)
OCCOC(=[OH+])C(O)C(F)(F)F  O     195.5
O=C([OH+]CCO)C(O)C(F)(F)F  O     180.1

### COC(=O)CNC(=O)CC(C)=O

ion formed                 atom  proton affinity (kcal/mol)
COC(=O)CNC(=[OH+])CC(C)=O  O     221.1